## Geometry and vibrations (computed, gas phase, Å, at the energy minimum)

### C=C/C=C(/CCl)C(=O)C(F)(F)F, C7H6ClF3O

Frequencies (harmonic, cm-1): 33, 56, 72, 97, 127, 164, 199, 223, 257, 300, 325, 377, 430, 479, 519, 556, 594, 628, 680, 739, 764, 810, 915, 942, 959, 972, 1028, 1049, 1161, 1177, 1190, 1249, 1254, 1296, 1325, 1332, 1393, 1463, 1505, 1627, 1674, 1772, 3111, 3139, 3150, 3174, 3221, 3250
Zero-point energy: 316 kJ/mol
Entropy at 298.15 K (vibrations below 60 cm^-1 counted as 60): 462.1 J/(mol K)
Rotational constants (GHz): 0.904, 0.638, 0.438

18
C=C/C=C(/CCl)C(=O)C(F)(F)F C7H6ClF3O
H -2.9543 -2.7869 -1.2267
C -1.1428 -0.2542 0.1789
C 1.1182 0.1519 -0.7221
C -2.6849 -1.9617 -0.5850
F 2.8478 1.6480 -0.0421
H -1.9013 0.0159 0.9077
H -0.7789 -1.6847 -1.4317
C 0.1652 1.5501 1.2198
C 2.5646 0.3533 -0.1981
O 0.9819 -0.2789 -1.8398
C 0.0086 0.4519 0.2174
F 3.4459 -0.1686 -1.0276
H 1.1235 1.5384 1.7272
H -0.6313 1.5070 1.9548
C -1.4919 -1.3601 -0.6897
F 2.7069 -0.2416 0.9948
Cl 0.0397 3.1538 0.4210
H -3.4169 -1.6335 0.1411

### C=C/C=C(/CCl)C(=O)CC#N, C8H8ClNO

Frequencies (harmonic, cm-1): 30, 57, 84, 104, 118, 147, 203, 254, 264, 330, 352, 383, 411, 423, 555, 584, 646, 676, 738, 820, 907, 941, 950, 952, 964, 998, 1037, 1088, 1162, 1181, 1238, 1255, 1292, 1318, 1340, 1390, 1454, 1462, 1500, 1626, 1672, 1759, 2311, 3054, 3097, 3102, 3132, 3148, 3161, 3230, 3251
Zero-point energy: 372 kJ/mol
Entropy at 298.15 K (vibrations below 60 cm^-1 counted as 60): 454.6 J/(mol K)
Rotational constants (GHz): 0.984, 0.682, 0.429

19
C=C/C=C(/CCl)C(=O)CC#N C8H8ClNO
C 0.3035 -0.5644 0.8953
H -3.7598 2.3360 -0.1745
C 1.4969 -0.0011 -1.3092
N 1.0636 -3.0074 3.2897
H 1.3273 0.4963 -2.2577
H -2.6364 2.5811 -1.6213
C 0.3214 0.1706 -0.4020
C -2.8273 2.1063 -0.6676
H 1.7474 -1.0415 -1.4966
H -0.5739 1.4626 -1.7610
C -1.9353 1.2712 -0.1159
H 1.0474 -2.4636 0.2003
C 1.1373 -2.4408 2.2860
H -2.1230 0.8143 0.8423
Cl 2.9807 0.7380 -0.6063
H 2.2830 -1.4109 0.8718
O -0.4196 -0.2681 1.8175
C 1.2565 -1.7562 1.0048
C -0.6897 0.9777 -0.7957

### C=C/C=C(/CCl)C(=O)Cl, C6H6Cl2O

Frequencies (harmonic, cm-1): 35, 63, 101, 134, 182, 246, 269, 320, 382, 440, 474, 548, 619, 678, 725, 765, 905, 926, 944, 960, 1020, 1029, 1167, 1187, 1256, 1300, 1325, 1372, 1459, 1486, 1630, 1678, 1810, 3108, 3144, 3150, 3173, 3220, 3250
Zero-point energy: 278 kJ/mol
Entropy at 298.15 K (vibrations below 60 cm^-1 counted as 60): 415.2 J/(mol K)
Rotational constants (GHz): 1.423, 0.797, 0.571

15
C=C/C=C(/CCl)C(=O)Cl C6H6Cl2O
Cl 2.3258 -0.3242 2.3993
H -1.9466 2.8518 -1.6218
Cl 0.1715 -3.0449 1.3992
C 0.9406 -1.9300 0.2231
C -0.8288 1.4099 -0.5561
H -0.6550 2.0476 0.2970
H -0.4897 -0.5208 -1.4352
C -0.2911 0.0643 -0.5425
H 2.0101 -2.0150 0.3805
O 0.1382 1.0385 2.1933
C 0.7736 0.1802 1.6725
H -1.7348 1.2166 -2.4565
C 0.4455 -0.5368 0.4165
H 0.6810 -2.2890 -0.7670
C -1.5404 1.8519 -1.6023

### C=C/C=C(\CCl)C(=O)Cl, C6H6Cl2O

Frequencies (harmonic, cm-1): 33, 49, 96, 130, 176, 219, 291, 350, 400, 419, 482, 520, 648, 697, 708, 773, 909, 945, 952, 964, 999, 1017, 1138, 1211, 1261, 1299, 1331, 1371, 1462, 1495, 1637, 1683, 1792, 3118, 3153, 3182, 3188, 3196, 3252
Zero-point energy: 278 kJ/mol
Entropy at 298.15 K (vibrations below 60 cm^-1 counted as 60): 416.6 J/(mol K)
Rotational constants (GHz): 1.169, 0.898, 0.546

15
C=C/C=C(\CCl)C(=O)Cl C6H6Cl2O
H 0.9938 -2.9577 1.9407
C 0.0085 1.5496 -1.7257
C 0.3287 -1.2553 0.8777
H -2.0871 1.7413 -0.2693
C 0.4940 -0.4031 -0.2802
Cl 1.3746 1.0728 -2.7685
C -0.2520 0.6856 -0.5563
H -0.4269 -1.0035 1.6094
C -1.3885 1.1416 0.3019
H -1.9054 0.3066 0.7607
O -0.6241 2.5185 -2.0056
C 1.1092 -2.3273 1.0721
H 1.8825 -2.5881 0.3622
Cl -0.8020 2.1826 1.6400
H 1.2948 -0.6636 -0.9591

### C=C/C=C(/CCl)C(=O)OC, C7H9ClO2

Frequencies (harmonic, cm-1): 34, 62, 89, 131, 152, 169, 175, 247, 262, 342, 369, 392, 472, 602, 605, 672, 732, 817, 846, 912, 940, 955, 985, 1040, 1049, 1152, 1184, 1186, 1216, 1237, 1274, 1299, 1316, 1388, 1461, 1478, 1490, 1496, 1508, 1638, 1688, 1775, 3068, 3109, 3137, 3147, 3151, 3177, 3182, 3225, 3248
Zero-point energy: 390 kJ/mol
Entropy at 298.15 K (vibrations below 60 cm^-1 counted as 60): 439.6 J/(mol K)
Rotational constants (GHz): 1.268, 0.830, 0.543

19
C=C/C=C(/CCl)C(=O)OC C7H9ClO2
C 3.4155 0.5609 -1.0165
C -0.2526 -0.3624 2.0507
H -3.3514 0.5806 -1.1106
H 0.6090 -0.5787 2.6732
H -3.9591 -0.9365 -0.3893
H 4.0576 0.4804 -0.1489
Cl -1.0740 1.0549 2.7937
O -0.7818 0.5235 -1.4828
O -2.0367 -0.5304 0.0458
H 3.8844 0.7769 -1.9647
C -3.1226 -0.4571 -0.8838
H -0.9657 -1.1770 2.1001
C 2.0881 0.4077 -0.9146
C -0.8955 0.0290 -0.3878
H 1.4498 0.5028 -1.7790
C 0.1665 -0.0602 0.6503
C 1.4724 0.1234 0.3674
H 2.1639 0.0382 1.2005
H -2.8677 -0.9759 -1.8038

### C=C/C=C(\CCl)C(=O)S, C6H7ClOS

Frequencies (harmonic, cm-1): 24, 40, 96, 124, 170, 213, 282, 328, 348, 398, 431, 484, 494, 645, 694, 721, 772, 872, 926, 928, 955, 985, 1008, 1016, 1149, 1209, 1270, 1299, 1330, 1383, 1463, 1492, 1638, 1688, 1722, 2720, 3118, 3152, 3158, 3183, 3190, 3250
Zero-point energy: 301 kJ/mol
Entropy at 298.15 K (vibrations below 60 cm^-1 counted as 60): 423.5 J/(mol K)
Rotational constants (GHz): 1.154, 0.910, 0.553

16
C=C/C=C(\CCl)C(=O)S C6H7ClOS
C 0.1619 -0.5534 0.3512
O -1.7606 0.5668 -2.4399
H 2.0347 -0.7980 3.2092
H -0.3574 2.0858 0.6821
Cl 1.1192 2.4608 -1.1044
C 0.9365 -0.1755 1.5145
H 0.0594 -1.6197 0.1824
H -1.8658 -1.8257 -3.1082
C -0.4134 0.3019 -0.5168
H 1.2938 -2.1464 2.1842
S -1.0593 -1.9367 -2.0484
C -0.3682 1.7863 -0.3595
C -1.1454 -0.1788 -1.7167
H 1.1199 0.8754 1.6935
C 1.4489 -1.0888 2.3503
H -1.2041 2.2459 -0.8734